# Calculated proton affinities (isolated molecules, 298.15 K, ±2 kJ/mol)

## O=C1OCC(C2CO2)C1c1ccccc1

ion formed: atom; proton affinity (kJ/mol)
[OH+]=C1OCC(C2CO2)C1c1ccccc1: O; 855.3
O=C1OCC(C2C[OH+]2)C1c1ccccc1: O; 813.8

## O=C1OCC(CF)C1Br

[OH+]=C1OCC(CF)C1Br: O; 816.1
O=C1[OH+]CC(CF)C1Br: O; 745.5

## O=C1OCC(Cc2ccccc2)C1S

[OH+]=C1OCC(Cc2ccccc2)C1S: O; 856.0
O=C1OCC(Cc2ccccc2)C1[SH2+]: S; 816.7
O=C1[OH+]CC(Cc2ccccc2)C1S: O; 787.9

## O=C1OCC(F)C1C1CCC1

[OH+]=C1OCC(F)C1C1CCC1: O; 834.7

## O=C1OCC(OC(F)(F)F)C1c1ccco1

[OH+]=C1OCC(OC(F)(F)F)C1c1ccco1: O; 828.7
O=C1OCC([OH+]C(F)(F)F)C1c1ccco1: O; 714.2

## O=C1OCC(S)C1C(F)(F)F

[OH+]=C1OCC(S)C1C(F)(F)F: O; 794.3
O=C1OCC([SH2+])C1C(F)(F)F: S; 730.5
O=C1[OH+]CC(S)C1C(F)(F)F: O; 710.7

## O=C1OCC([N+](=O)[O-])C1CCO

O=[N+]([O-])C1COC(=[OH+])C1CCO: O; 854.0
O=C1[OH+]CC([N+](=O)[O-])C1CCO: O; 758.3

## O=C1OCC(c2ccc(C(F)(F)F)cc2)C1[SiH3]

[OH+]=C1OCC(c2ccc(C(F)(F)F)cc2)C1[SiH3]: O; 846.1